# Calculated enthalpies of isomers (gas phase, 298.15 K)

## C13H15NO4 (±0.8 kcal/mol)

isomer: ΔH relative to the lowest isomer listed (kcal/mol)
CC(=O)O[C@@H]1CC[C@H](c2ccc([N+](=O)[O-])cc2)C1: 0.0
CC(C)CC(=O)C(=O)Cc1ccc([N+](=O)[O-])cc1: 15.7
CC(C)CC(=O)/C=C(\O)c1ccc([N+](=O)[O-])cc1: 8.8

## C8H16O4SSi (±0.2 kcal/mol)

C[Si](C)(C)[C@@H](O)/C=C/C(=O)S(C)(=O)=O: 0.0
C[Si](C)(C)[C@@H](O)/C=C\C(=O)S(C)(=O)=O: 2.7